Ladder cut from lithium fluoride, Li19F19, heated, 1.5 ps at each temperature, calculated

| temperature (K) | bonds left from before heating | pieces | outcome |
| --- | --- | --- | --- |
| 300 | 97% | 1 | bends but holds |
| 700 | 94% | 1 | bends but holds |
| 1100 | 69% | 1 | loses its order |
| 1600 | 42% | 1 | loses its order |
| 2200 | 25% | 1 | loses its order |

Relaxed (Å):
Li -1.15 -0.01 3.46
F -2.84 0.25 4.10
Li -2.16 0.13 5.81
F -2.10 0.10 7.61
Li -0.81 -0.01 8.84
F -0.24 -0.01 10.57
F -1.00 2.30 3.43
Li -2.62 2.01 4.17
F -2.12 2.22 5.89
Li -1.97 1.90 7.63
F -0.72 2.14 8.87
Li -0.09 1.77 10.50
F 0.03 0.05 2.12
F -0.41 0.08 5.13
F 0.95 -0.01 8.14
Li 0.17 1.87 2.17
Li -0.39 2.05 5.17
Li 1.10 1.96 8.21
Li 1.80 0.12 2.12
Li 0.92 0.12 6.30
Li 1.49 -0.06 10.00
F 1.92 1.93 2.05
F 0.97 2.08 6.33
F 1.66 1.89 10.14
Li 4.70 0.15 1.87
F 3.35 -0.54 2.77
Li 3.40 0.12 4.46
F 2.72 -0.18 6.07
Li 2.87 -0.04 7.89
F 3.19 -0.65 9.60
Li 4.53 -0.02 10.49
F 4.92 1.79 1.82
Li 3.54 2.37 2.75
F 3.53 1.90 4.49
Li 2.81 1.96 6.12
F 3.10 1.84 7.92
Li 3.39 2.21 9.69
F 4.75 1.63 10.60

Starfish cut from calcium oxide, Ca18O18

Root-mean-square spreads of the atoms along three axes (Å): as cut 4.2 × 4.0 × 0.9, relaxed 3.0 × 2.3 × 1.6

Energy released: 45.6 eV, ±2%

As cut (Å):
O -9.39 -2.36 0.07
Ca -9.42 0.03 -0.02
Ca -7.05 -2.36 -0.01
O -7.05 0.01 -0.01
Ca -4.68 -9.39 -0.01
O -4.72 -2.35 -0.01
Ca -4.69 0.00 0.01
O -4.73 7.03 0.01
O -2.37 -9.41 -0.02
Ca -2.35 -7.08 -0.01
O -2.30 -4.71 -0.03
O -2.35 -2.35 -2.35
Ca -2.39 -2.37 -0.04
Ca -2.34 0.01 -2.36
O -2.36 0.00 0.02
Ca -2.34 2.36 0.03
O -2.33 4.70 -0.00
Ca -2.37 7.04 0.02
Ca -0.01 -4.73 -0.02
Ca -0.02 -2.32 -2.36
O -0.02 -2.39 0.02
Ca 0.01 -2.34 2.35
O -0.02 -0.00 -2.32
Ca -0.06 -0.01 0.01
O 0.01 -0.01 2.34
O -0.01 2.36 -0.03
O 2.36 -4.70 -0.03
Ca 2.39 -2.34 0.05
O 2.35 0.01 0.02
Ca 2.35 2.36 0.00
Ca 4.74 -4.68 -0.02
O 4.70 2.31 0.02
Ca 4.74 4.68 -0.00
Ca 7.04 -7.04 0.01
O 7.05 -4.74 -0.00
O 7.01 4.69 0.02

Relaxed (Å):
O (-6.74, -0.47, 1.08); Ca (-5.68, 1.25, 1.71); Ca (-5.08, -1.32, -0.13); O (-3.81, 0.72, 0.58); Ca (-6.19, -1.55, 2.85); O (-3.29, -2.27, -0.98); Ca (-1.99, -0.52, -0.44); O (-5.05, 0.18, 3.44); O (-4.45, -2.36, 1.82); Ca (-2.68, -3.40, 0.81); O (-0.90, -4.30, -0.37); O (-1.86, -2.12, -4.33); Ca (-1.63, -3.10, -2.34); Ca (-1.17, -0.17, -3.72); O (-1.61, 1.30, -2.05); Ca (-2.29, 2.25, -0.27); O (-1.40, -1.56, 1.56); Ca (-3.19, -0.60, 2.52); Ca (0.90, -4.93, -1.51); Ca (0.05, -2.66, -5.07); O (0.51, -3.82, -3.29); Ca (0.39, -2.65, 0.54); O (0.86, -0.81, -4.24); Ca (0.56, 0.84, -1.29); O (-0.24, -1.32, -1.46); O (-0.58, 1.34, 0.57); O (2.18, -3.37, -0.75); Ca (1.66, -1.90, -2.46); O (2.50, -0.03, -0.62); Ca (0.52, 0.08, 2.02); Ca (3.39, -1.89, 0.40); O (1.84, -1.80, 2.07); Ca (3.30, -0.76, 3.32); Ca (3.59, 1.14, 0.95); O (4.63, -0.58, 1.68); O (2.35, 1.06, 2.73)

Starfish cut from silver, Ag46

Root-mean-square spreads of the atoms along three axes (Å): as cut 4.8 × 4.3 × 1.5, relaxed 3.6 × 2.3 × 2.0

Energy released: 20.5 eV, error not measured

As cut (Å):
Ag -12.21 -0.03 0.01
Ag -10.13 2.03 -0.04
Ag -8.12 -0.00 0.00
Ag -8.12 2.01 -2.03
Ag -6.09 2.02 -0.01
Ag -4.08 -10.13 -2.06
Ag -4.06 -8.12 0.00
Ag -4.06 -6.13 -2.03
Ag -4.06 -0.00 0.03
Ag -4.06 2.07 -2.02
Ag -4.07 2.04 1.99
Ag -4.08 4.08 -0.01
Ag -4.07 8.10 0.02
Ag -4.11 10.17 -2.02
Ag -4.02 12.17 -0.00
Ag -2.04 -6.08 -0.00
Ag -2.04 -4.08 -2.03
Ag -1.99 -2.03 -0.02
Ag -2.02 0.00 -2.05
Ag -2.05 -0.03 2.03
Ag -2.01 2.03 -4.05
Ag -2.01 2.05 0.02
Ag -2.00 4.06 -2.01
Ag -2.06 4.07 2.01
Ag -2.02 6.08 0.01
Ag 0.00 -2.03 -2.03
Ag 0.00 -2.06 2.02
Ag -0.01 0.01 -4.03
Ag 0.01 0.01 -0.02
Ag -0.03 2.02 -2.05
Ag 0.02 2.03 2.05
Ag -0.01 4.07 -0.01
Ag 2.04 -2.01 -0.01
Ag 2.05 0.02 -2.06
Ag 2.05 -0.00 2.03
Ag 2.00 2.00 -0.03
Ag 2.04 4.06 -2.04
Ag 4.05 -4.09 -0.02
Ag 4.07 -2.02 -2.02
Ag 4.03 4.07 -0.00
Ag 6.09 -4.04 -2.06
Ag 6.06 -2.03 0.00
Ag 6.07 6.07 -0.01
Ag 8.11 -6.09 -2.04
Ag 8.12 -4.06 -0.03
Ag 8.12 8.14 -0.01

Relaxed (Å):
Ag -5.62 0.27 1.76
Ag -7.15 1.70 -0.14
Ag -4.78 0.49 -0.87
Ag -5.29 2.99 -1.78
Ag -4.95 2.78 1.03
Ag -2.91 -4.85 -1.21
Ag -0.78 -5.13 0.81
Ag -0.31 -4.92 -1.98
Ag -3.15 -0.83 1.08
Ag -2.90 1.87 -2.79
Ag -3.20 1.45 2.70
Ag -4.41 5.09 -0.22
Ag -2.79 6.82 1.21
Ag -3.35 4.65 -2.80
Ag -3.54 7.23 -1.62
Ag 1.38 -3.75 -0.19
Ag -1.91 -2.86 -3.00
Ag -1.53 -2.78 -0.18
Ag -2.40 -0.56 -1.59
Ag -1.35 -0.54 3.23
Ag 0.92 1.84 -4.11
Ag -2.43 1.81 0.01
Ag -0.74 3.76 -2.78
Ag -2.52 4.04 1.63
Ag -1.62 5.52 -0.82
Ag 0.32 -1.45 -1.83
Ag 0.22 -2.57 1.97
Ag -0.99 -0.26 -3.97
Ag -0.43 -0.26 0.59
Ag -0.26 1.32 -1.68
Ag -0.49 1.99 2.33
Ag -0.12 3.49 0.06
Ag 2.32 -1.20 0.26
Ag 2.40 0.55 -2.03
Ag 1.40 -0.10 2.69
Ag 1.78 1.56 0.50
Ag 1.88 3.24 -1.81
Ag 0.69 -3.25 -3.92
Ag 1.79 -0.77 -4.44
Ag 1.67 3.78 2.15
Ag 3.30 -3.22 -4.73
Ag 3.00 -2.12 -2.29
Ag -0.31 5.70 1.76
Ag 2.50 -4.79 -2.47
Ag 4.05 -3.57 -0.31
Ag 1.91 6.25 3.13

Table cut from calcium oxide, Ca17O17

Root-mean-square spreads of the atoms along three axes (Å): as cut 3.5 × 3.2 × 2.3, relaxed 2.6 × 2.1 × 1.8

Energy released: 32.5 eV, ±2%